# Computed bond dissociation enthalpies (gas phase, 298.15 K, some bonds left out, ±2 kJ/mol)

## CS(=O)C(C=O)CCO

bond: radicals formed, bond dissociation enthalpy (kJ/mol)
O-H: CS(=O)C(C=O)CC[O] + [H] (hydrogen atom), 450
C-H: [CH2]S(=O)C(C=O)CCO + [H] (hydrogen atom), 424
C-O: [CH2]CC(C=O)S(C)=O + [OH] (hydroxyl radical), 405
C-H: CS(=O)C([CH]CO)C=O + [H] (hydrogen atom), 402
C-H: CS(=O)C(C=O)C[CH]O + [H] (hydrogen atom), 393
C-H: CS(=O)C([C]=O)CCO + [H] (hydrogen atom), 373
C-C: [CH2]C(C=O)S(C)=O + [CH2]O, 365
C-H: CS(=O)[C](C=O)CCO + [H] (hydrogen atom), 363
C-C: CS(=O)[CH]C=O + [CH2]CO, 355
C-C: CS(=O)[CH]CCO + [CH]=O (formyl radical), 332
C-S: [CH3] (methyl radical) + O=CC(CCO)[S]=O, 238
C-S: C[S]=O + O=C[CH]CCO, 186

## CC(=O)Oc1ccc(F)nn1

C-F: CC(=O)Oc1cc[c]nn1 + [F] (fluorine atom), 525
C-H: CC(=O)Oc1c[c]c(F)nn1 + [H] (hydrogen atom), 476
C-H: CC(=O)Oc1[c]cc(F)nn1 + [H] (hydrogen atom), 474
C-O: CC([O])=O + Fc1cc[c]nn1, 414
C-H: [CH2]C(=O)Oc1ccc(F)nn1 + [H] (hydrogen atom), 413
C-C: [CH3] (methyl radical) + O=[C]Oc1ccc(F)nn1, 394
C-O: C[C]=O (acetyl radical) + [O]c1ccc(F)nn1, 345

## O=C(CC1CC1)NCc1ccccc1

C-H: O=C(CC1CC1)NCc1[c]cccc1 + [H] (hydrogen atom), 471
C-H: O=C(CC1CC1)NCc1cc[c]cc1 + [H] (hydrogen atom), 470
C-H: O=C(CC1CC1)NCc1c[c]ccc1 + [H] (hydrogen atom), 469
C-H: O=C(CC1[CH]C1)NCc1ccccc1 + [H] (hydrogen atom), 455
N-H: O=C(CC1CC1)[N]Cc1ccccc1 + [H] (hydrogen atom), 446
C-H: O=C(C[C]1CC1)NCc1ccccc1 + [H] (hydrogen atom), 442
C-N: O=[C]CC1CC1 + [NH]Cc1ccccc1, 407
C-C: [CH2]NC(=O)CC1CC1 + [c]1ccccc1 (phenyl radical), 400
C-C: [CH2]C(=O)NCc1ccccc1 + [CH]1CC1, 398
C-H: O=C([CH]C1CC1)NCc1ccccc1 + [H] (hydrogen atom), 381
C-C: O=[C]NCc1ccccc1 + [CH2]C1CC1, 356
C-N: [NH]C(=O)CC1CC1 + [CH2]c1ccccc1 (benzyl radical), 351
C-H: O=C(CC1CC1)N[CH]c1ccccc1 + [H] (hydrogen atom), 341

## O=C(O)CC=CB(O)O

B-O: O=C(O)CC=C[B]O + [OH] (hydroxyl radical), 628
C-B: [CH]=CCC(=O)O + O[B]O, 494
O-H: [O]B(O)C=CCC(=O)O + [H] (hydrogen atom), 490
O-H: [O]C(=O)CC=CB(O)O + [H] (hydrogen atom), 469
C-O: O=[C]CC=CB(O)O + [OH] (hydroxyl radical), 465
C-H: O=C(O)C[C]=CB(O)O + [H] (hydrogen atom), 446
C-H: O=C(O)CC=[C]B(O)O + [H] (hydrogen atom), 441
C-C: [CH2]C(=O)O + [CH]=CB(O)O, 403
C-H: O=C(O)[CH]C=CB(O)O + [H] (hydrogen atom), 347
C-C: O=[C]O + [CH2]C=CB(O)O, 326

## COc1ccc(S)[nH]1

C-H: COc1c[c]c(S)[nH]1 + [H] (hydrogen atom), 501
C-O: C[O] (methoxy radical) + Sc1cc[c][nH]1, 433
C-H: [CH2]Oc1ccc(S)[nH]1 + [H] (hydrogen atom), 398
C-S: COc1cc[c][nH]1 + [SH] (sulfanyl radical), 389
N-H: COC1=CC=C(S)[N]1 + [H] (hydrogen atom), 304
S-H: COc1ccc([S])[nH]1 + [H] (hydrogen atom), 271
C-O: [CH3] (methyl radical) + [O]c1ccc(S)[nH]1, 182

## CSCOC(=S)CC1CCC1

C-H: CSCOC(=S)CC1C[CH]C1 + [H] (hydrogen atom), 421
C-H: CSCOC(=S)CC1[CH]CC1 + [H] (hydrogen atom), 420
C-H: CSCOC(=S)C[C]1CCC1 + [H] (hydrogen atom), 411
C-H: [CH2]SCOC(=S)CC1CCC1 + [H] (hydrogen atom), 396
C-H: CS[CH]OC(=S)CC1CCC1 + [H] (hydrogen atom), 395
C-O: CSC[O] + S=[C]CC1CCC1, 390
C-C: CSCO[C]=S + [CH2]C1CCC1, 373
C-H: CSCOC(=S)[CH]C1CCC1 + [H] (hydrogen atom), 370
C-C: [CH2]C(=S)OCSC + [CH]1CCC1, 336
C-S: C[S] + [CH2]OC(=S)CC1CCC1, 302
C-S: [CH3] (methyl radical) + [S]COC(=S)CC1CCC1, 292
C-O: [CH2]SC + [O]C(=S)CC1CCC1, 237

## CCN1CCC(C(N)=O)C1

N-H: CCN1CCC(C([NH])=O)C1 + [H] (hydrogen atom), 478
C-H: [CH2]CN1CCC(C(N)=O)C1 + [H] (hydrogen atom), 425
C-N: CCN1CCC([C]=O)C1 + [NH2] (amino radical), 423
C-H: CCN1C[CH]C(C(N)=O)C1 + [H] (hydrogen atom), 408
C-H: C[CH]N1CCC(C(N)=O)C1 + [H] (hydrogen atom), 391
C-H: CCN1[CH]C(C(N)=O)CC1 + [H] (hydrogen atom), 388
C-H: CCN1CC[C](C(N)=O)C1 + [H] (hydrogen atom), 388
C-H: CCN1[CH]CC(C(N)=O)C1 + [H] (hydrogen atom), 385
C-C: CCN1C[CH]CC1 + N[C]=O, 365
C-C: [CH3] (methyl radical) + [CH2]N1CCC(C(N)=O)C1, 349
C-N: [CH2]C (ethyl radical) + NC(=O)C1CC[N]C1, 335